## Calculated isomers (isolated molecules, 298.15 K, machine-learned potential, ±1 kJ/mol)

### C12H22N4Si

isomer,enthalpy above the lowest of these (kJ/mol)
Cc1n[nH]nc1/C=C/N1CC[C@@H]([Si](C)(C)C)C1,0
Cc1n[nH]nc1/C=C\N1CC[C@@H]([Si](C)(C)C)C1,9

### C8H15NS

isomer,enthalpy above the lowest of these (kJ/mol)
C=C[C@@H]1CCC[C@@H](SC)N1,0
C=C[C@@H]1CCC[C@H](SC)N1,1